# Heart cut from silicon, H40Si37, heated, 1.5 ps at each temperature, calculated

| temperature (K) | bonds left from before heating | pieces | outcome |
| --- | --- | --- | --- |
| 300 | 100% | 1 | holds its shape |
| 700 | 100% | 1 | holds its shape |
| 1100 | 100% | 1 | holds its shape |
| 1600 | 100% | 1 | holds its shape |
| 2200 | 100% | 1 | holds its shape |

---

# Horse cut from lithium fluoride, Li28F28

Root-mean-square spreads of the atoms along three axes (Å): as cut 5.1 × 2.9 × 1.2, relaxed 4.0 × 2.1 × 1.4

Energy released: 23.9 eV, ±2%

---

# Skateboard cut from copper chloride, Cu15Cl15

Root-mean-square spreads of the atoms along three axes (Å): as cut 3.7 × 3.5 × 1.6, relaxed 2.8 × 2.4 × 1.7

Energy released: 20.1 eV, ±2%

---

# Stick-man cut from silicon carbide, C8H20Si7, heated, 1.5 ps at each temperature

| temperature (K) | bonds left from before heating | pieces | outcome |
| --- | --- | --- | --- |
| 300 | 100% | 1 | holds its shape |
| 700 | 100% | 1 | bends but holds |
| 1100 | 100% | 1 | bends but holds |
| 1600 | 100% | 1 | bends but holds |
| 2200 | 100% | 1 | bends but holds |

---

# Table cut from table salt, Na18Cl18

Root-mean-square spreads of the atoms along three axes (Å): as cut 4.2 × 3.8 × 3.0, relaxed 4.8 × 3.8 × 1.6

Energy released: 9.7 eV, ±2%

As cut (Å):
Na (-5.54, -2.73, -8.25); Cl (-5.48, -2.79, -5.52); Na (-5.52, -2.74, -2.76); Cl (-5.50, -2.77, -0.02); Cl (-5.50, 5.48, -8.25); Na (-5.50, 5.49, -5.50); Cl (-5.48, 5.52, -2.77); Na (-5.49, 5.54, -0.00); Cl (-2.75, -2.78, -8.22); Na (-2.73, -2.76, -5.52); Cl (-2.78, -2.78, -2.74); Na (-2.74, -2.74, 0.03); Cl (-2.76, -2.75, 2.73); Na (-2.75, 0.00, 2.75); Cl (-2.73, 2.73, 2.74); Na (-2.75, 5.50, -8.28); Cl (-2.74, 5.51, -5.53); Na (-2.75, 5.50, -2.75); Cl (-2.73, 5.52, 0.01); Na (-2.80, 5.49, 2.71); Na (-0.03, -2.73, 2.80); Cl (-0.01, -0.01, 2.72); Na (0.01, 2.78, 2.70); Cl (0.03, 5.50, 2.76); Cl (2.74, -2.73, -8.26); Na (2.73, -2.77, -5.50); Cl (2.77, -2.73, -2.72); Na (2.76, -2.75, 0.01); Cl (2.74, -2.73, 2.72); Na (2.71, 0.01, 2.74); Cl (2.77, 2.71, 2.69); Na (2.71, 5.52, -8.25); Cl (2.78, 5.53, -5.49); Na (2.75, 5.51, -2.75); Cl (2.73, 5.52, -0.00); Na (2.77, 5.47, 2.74)

Relaxed (Å):
Na (-6.58, -0.18, -8.17); Cl (-6.91, -0.33, -5.57); Na (-6.82, -0.09, -2.92); Cl (-7.03, -0.12, -0.28); Cl (-6.84, 2.41, -8.38); Na (-6.82, 2.40, -5.73); Cl (-7.08, 2.66, -3.09); Na (-6.97, 2.46, -0.48); Cl (-3.97, -0.30, -8.18); Na (-4.17, -0.10, -5.54); Cl (-4.09, -0.14, -2.88); Na (-4.38, 0.02, -0.23); Cl (-2.52, -0.09, 1.64); Na (-2.34, 0.44, 4.21); Cl (-2.41, 3.01, 4.15); Na (-4.24, 2.29, -8.19); Cl (-4.09, 2.65, -5.59); Na (-4.35, 2.55, -2.96); Cl (-4.37, 2.83, -0.30); Na (-2.48, 2.72, 1.53); Na (0.16, 0.08, 1.62); Cl (0.26, 0.11, 4.35); Na (0.24, 2.90, 3.95); Cl (0.15, 2.73, 1.21); Cl (6.26, 0.37, -7.12); Na (5.77, -1.02, -5.09); Cl (5.10, -1.30, -2.70); Na (4.33, 0.11, -0.74); Cl (2.85, -0.08, 1.44); Na (2.83, 0.46, 4.03); Cl (2.88, 3.03, 3.98); Na (6.00, 2.84, -6.83); Cl (5.41, 4.63, -5.18); Na (4.88, 4.07, -2.81); Cl (4.45, 2.75, -0.70); Na (2.81, 2.74, 1.35)

---

# Windmill cut from silicon carbide, C13H36Si15, heated, 1.5 ps at each temperature

| temperature (K) | bonds left from before heating | pieces | outcome |
| --- | --- | --- | --- |
| 300 | 100% | 1 | holds its shape |
| 700 | 100% | 1 | holds its shape |
| 1100 | 100% | 1 | holds its shape |
| 1600 | 100% | 1 | holds its shape |
| 2200 | 100% | 1 | holds its shape |